## Electron affinities of radicals (computed, isolated molecules, 298.15 K, ±2 kJ/mol)

radical: anion; electron affinity (kJ/mol)
C=CC1CN(C[NH])CCO1: C=CC1CN(C[NH-])CCO1; 119
[CH2]C(=O)NC(C)CC#N: [CH2-]C(=O)NC(C)CC#N; 190
CC(=O)NC(C)[CH]C#N: CC(=O)NC(C)[CH-]C#N; 192
[CH2]C(=O)OC(=CF)C1CC1: [CH2-]C(=O)OC(=CF)C1CC1; 202
[O]c1cccc(OCS)c1: [O-]c1cccc(OCS)c1; 239
Oc1cccc(OC[S])c1: Oc1cccc(OC[S-])c1; 255
[CH2]S(=O)(=O)Oc1ncccc1C(C)C: [CH2-]S(=O)(=O)Oc1ncccc1C(C)C; 256
O=C1NC(O)[C]1B(O)O: O=C1NC(O)[C-]1B(O)O; 258
CSc1ccc2nc([S])[nH]c2c1: CSc1ccc2nc([S-])[nH]c2c1; 280
CSc1ccc2c(c1)[N]C(S)=N2: CSc1ccc2nc(S)[n-]c2c1; 307
CC(=O)[N]C(C)CC#N: CC(=O)[N-]C(C)CC#N; 315
[C]#CCC[N+](=O)[O-]: [C-]#CCC[N+](=O)[O-]; 331
O=C1[N]C(O)C1B(O)O: O=C1[N-]C(O)C1B(O)O; 338
[C]#Cc1ccc2cc([N+](=O)[O-])oc2c1: [C-]#Cc1ccc2cc([N+](=O)[O-])oc2c1; 358
[O]B(O)C1C(=O)NC1O: O=C1NC(O)C1B([O-])O; 387
[O]P(=O)(O)CC1CO1: O=P([O-])(O)CC1CO1; 420